# Bond lengths and angles of O=C(Nc1ccccc1)[C@H]1CC[C@@H]2CCCN[C@H]2CC1 (calculated, gas phase, atoms numbered as in the SMILES, hydrogens last)

bond	length (Å)
O1=C2	1.217
C2-N3	1.370
N3-C4	1.406
C4:C5	1.395
C5:C6	1.392
C6:C7	1.389
C7:C8	1.391
C8:C9	1.386
C2-C10	1.523
C10-C11	1.529
C11-C12	1.529
C12-C13	1.528
C13-C14	1.528
C14-C15	1.524
C15-C16	1.518
C16-N17	1.457
N17-C18	1.460
C18-C19	1.524
C19-C20	1.529
C9:C4	1.397
C20-C10	1.540
C18-C13	1.529

angle	value (degrees)
O1-C2-N3	123.6
O1-C2-C10	122.6
N3-C2-C10	113.7
C2-N3-C4	128.9
N3-C4-C5	123.4
N3-C4-C9	117.0
C5-C4-C9	119.7
C4-C5-C6	119.1
C5-C6-C7	121.4
C6-C7-C8	119.2
C7-C8-C9	120.2
C8-C9-C4	120.5
C2-C10-C11	109.7
C2-C10-C20	108.2